**Conformers, computed (gas phase, atoms numbered as in the SMILES, hydrogens last, ±0.004 eV)**

CSCOC(=O)/C=C\NC(C)=O:

| conformer | shape | energy above the lowest (eV) |
| --- | --- | --- |
| 1 | C1-S2-C3-O4 -69°; S2-C3-O4-C5 -178°; C3-O4-C5-O6 0°; O4-C5-C7-C8 -180°; C7-C8-N9-C10 180°; hydrogen bond N9-H···O6 1.97 Å | 0.000 |
| 2 | C1-S2-C3-O4 -69°; S2-C3-O4-C5 -179°; C3-O4-C5-O6 2°; O4-C5-C7-C8 179°; C7-C8-N9-C10 -179°; hydrogen bond N9-H···O6 1.96 Å | 0.001 |
| 3 | C1-S2-C3-O4 -70°; S2-C3-O4-C5 -179°; C3-O4-C5-O6 1°; O4-C5-C7-C8 179°; C7-C8-N9-C10 -179°; hydrogen bond N9-H···O6 1.96 Å | 0.002 |
| 4 | C1-S2-C3-O4 73°; S2-C3-O4-C5 -172°; C3-O4-C5-O6 -1°; O4-C5-C7-C8 2°; C7-C8-N9-C10 -180° | 0.104 |

C[C@@H]1CCC[C@@H](C(N)=O)N1:

| conformer | shape | energy above the lowest (eV) |
| --- | --- | --- |
| 1 | C5-C6-C7-N8 156°; C6-C7-N8-H22 -6°; C1 on C2 equatorial; C7 on C6 axial | 0.000 |
| 2 | C5-C6-C7-N8 99°; C6-C7-N8-H22 -6°; C1 on C2 axial; C7 on C6 equatorial | 0.082 |
| 3 | C5-C6-C7-N8 149°; C6-C7-N8-H22 4°; C1 on C2 axial; C7 on C6 equatorial | 0.101 |
| 4 | C5-C6-C7-N8 140°; C6-C7-N8-H22 1° | 0.190 |
| 5 | C5-C6-C7-N8 108°; C6-C7-N8-H22 0° | 0.210 |

C[C@@H]1CCC[C@H](C(N)=O)N1:

| conformer | shape | energy above the lowest (eV) |
| --- | --- | --- |
| 1 | C5-C6-C7-N8 -100°; C6-C7-N8-H22 171°; C1 on C2 equatorial; C7 on C6 equatorial | 0.000 |
| 2 | C5-C6-C7-N8 -148°; C6-C7-N8-H22 -4°; C1 on C2 equatorial; C7 on C6 equatorial | 0.032 |
| 3 | C5-C6-C7-N8 19°; C6-C7-N8-H22 -177°; C1 on C2 equatorial; C7 on C6 equatorial | 0.102 |

CCc1cccc(C(=O)CBr)c1:

| conformer | shape | energy above the lowest (eV) |
| --- | --- | --- |
| 1 | C1-C2-C3-C4 89°; C6-C7-C8-O9 0°; C7-C8-C10-Br11 75° | 0.000 |
| 2 | C1-C2-C3-C4 86°; C6-C7-C8-O9 175°; C7-C8-C10-Br11 -74° | 0.002 |
| 3 | C1-C2-C3-C4 92°; C6-C7-C8-O9 180°; C7-C8-C10-Br11 76° | 0.002 |
| 4 | C1-C2-C3-C4 88°; C6-C7-C8-O9 -179°; C7-C8-C10-Br11 -76° | 0.003 |
| 5 | C1-C2-C3-C4 -94°; C6-C7-C8-O9 4°; C7-C8-C10-Br11 74° | 0.005 |